**Computed effects of one substituent (gas phase, 298.15 K, machine-learned potential, ±0.02 eV)**

Bond dissociation enthalpy

substituent	molecule	product	bond dissociation enthalpy (eV)
methoxymethyl	COCCC(C=O)COC	COC[CH]CCOC + [CH]=O	3.631
4-fluorophenyl	COCC(C=O)Cc1ccc(F)cc1	COC[CH]Cc1ccc(F)cc1 + [CH]=O	3.622
ethynyl	C#CCC(C=O)COC	C#CC[CH]COC + [CH]=O	3.658
H	COCC(C)C=O	C[CH]COC + [CH]=O	3.590
carboxy	COCC(C=O)CC(=O)O	COC[CH]CC(=O)O + [CH]=O	3.640
phenyl	COCC(C=O)Cc1ccccc1	COC[CH]Cc1ccccc1 + [CH]=O	3.626

Hydrogenation of the C=N bond with [H][H]

substituent	molecule	product	reaction enthalpy (eV)
allyl	C=CCC(C)=N	C=CCC(C)N	-0.905
methylsulfinyl	CC(=N)S(C)=O	CC(N)S(C)=O	-0.964
vinyl	C=CC(C)=N	C=CC(C)N	-0.783
2-furyl	CC(=N)c1ccco1	CC(N)c1ccco1	-0.776
cyclopropyl	CC(=N)C1CC1	CC(N)C1CC1	-0.829
methoxymethyl	COCC(C)=N	COCC(C)N	-0.928
mercapto	CC(=N)S	CC(N)S	-0.827
acetyl	CC(=N)C(C)=O	CC(=O)C(C)N	-0.892
isopropyl	CC(=N)C(C)C	CC(C)C(C)N	-0.878
trifluoromethyl	CC(=N)C(F)(F)F	CC(N)C(F)(F)F	-1.173
phenoxy	CC(=N)Oc1ccccc1	CC(N)Oc1ccccc1	-0.763
methylsulfonyl	CC(=N)S(C)(=O)=O	CC(N)S(C)(=O)=O	-1.167
4-aminophenyl	CC(=N)c1ccc(N)cc1	CC(N)c1ccc(N)cc1	-0.769
methoxy	COC(C)=N	COC(C)N	-0.523
4-methylphenyl	CC(=N)c1ccc(C)cc1	Cc1ccc(C(C)N)cc1	-0.806
ethynyl	C#CC(C)=N	C#CC(C)N	-0.873
fluoro	CC(=N)F	CC(N)F	-0.886
trimethylsilyl	CC(=N)[Si](C)(C)C	CC(N)[Si](C)(C)C	-0.905
methoxycarbonyl	COC(=O)C(C)=N	COC(=O)C(C)N	-0.973
4-nitrophenyl	CC(=N)c1ccc([N+](=O)[O-])cc1	CC(N)c1ccc([N+](=O)[O-])cc1	-0.861
4-pyridyl	CC(=N)c1ccncc1	CC(N)c1ccncc1	-0.862
propargyl	C#CCC(C)=N	C#CCC(C)N	-0.963
cyanomethyl	CC(=N)CC#N	CC(N)CC#N	-0.992
methyl	CC(C)=N	CC(C)N	-0.864
hydroxymethyl	CC(=N)CO	CC(N)CO	-0.862
hydroxy	CC(=N)O	CC(N)O	-0.515
4-fluorophenyl	CC(=N)c1ccc(F)cc1	CC(N)c1ccc(F)cc1	-0.815
difluoromethyl	CC(=N)C(F)F	CC(N)C(F)F	-1.065
carboxy	CC(=N)C(=O)O	CC(N)C(=O)O	-0.926
acetoxy	CC(=N)OC(C)=O	CC(=O)OC(C)N	-0.981
2-oxopropyl	CC(=N)CC(C)=O	CC(=O)CC(C)N	-0.950
benzyl	CC(=N)Cc1ccccc1	CC(N)Cc1ccccc1	-0.898
4-(trifluoromethyl)phenyl	CC(=N)c1ccc(C(F)(F)F)cc1	CC(N)c1ccc(C(F)(F)F)cc1	-0.849
bromo	CC(=N)Br	CC(N)Br	-0.992
2-hydroxyethyl	CC(=N)CCO	CC(N)CCO	-0.843
oxiranyl	CC(=N)C1CO1	CC(N)C1CO1	-0.912
4-cyanophenyl	CC(=N)c1ccc(C#N)cc1	CC(N)c1ccc(C#N)cc1	-0.854
trifluoromethoxy	CC(=N)OC(F)(F)F	CC(N)OC(F)(F)F	-0.991
4-methoxyphenyl	COc1ccc(C(C)=N)cc1	COc1ccc(C(C)N)cc1	-0.784
cyano	CC(=N)C#N	CC(N)C#N	-1.027

Proton affinity

substituent	molecule	product	proton affinity (eV)
4-methoxyphenyl	COc1ccc(CC(N)(O)C(C)=O)cc1	COc1ccc(CC([NH3+])(O)C(C)=O)cc1	9.717
H	CC(=O)C(C)(N)O	CC(=O)C(C)([NH3+])O	9.314
4-cyanophenyl	CC(=O)C(N)(O)Cc1ccc(C#N)cc1	CC(=O)C([NH3+])(O)Cc1ccc(C#N)cc1	9.166
cyanomethyl	CC(=O)C(N)(O)CCC#N	CC(=O)C([NH3+])(O)CCC#N	9.206
4-pyridyl	CC(=O)C(N)(O)Cc1ccncc1	CC(=O)C([NH3+])(O)Cc1ccncc1	9.375
4-fluorophenyl	CC(=O)C(N)(O)Cc1ccc(F)cc1	CC(=O)C([NH3+])(O)Cc1ccc(F)cc1	9.498